Proton affinities (calculated, gas phase, 298.15 K, ±1.8 kJ/mol)

N#CC#CCC1CC1

{"ion_formed": "[NH+]#CC#CCC1CC1", "atom": "N", "proton_affinity_kj_per_mol": 801}

N#CC#CCC1CCC1

{"ion_formed": "[NH+]#CC#CCC1CCC1", "atom": "N", "proton_affinity_kj_per_mol": 803}

N#CCC#CCBr

{"ion_formed": "[NH+]#CCC#CCBr", "atom": "N", "proton_affinity_kj_per_mol": 772}

N#CCC#CCC(N)=O

{"ion_formed": "N#CCC#CCC(N)=[OH+]", "atom": "O", "proton_affinity_kj_per_mol": 859}

N#CCC#CCF

{"ion_formed": "[NH+]#CCC#CCF", "atom": "N", "proton_affinity_kj_per_mol": 766}

N#CCC#CCO

{"ion_formed": "[NH+]#CCC#CCO", "atom": "N", "proton_affinity_kj_per_mol": 775}
{"ion_formed": "N#CCC#CC[OH2+]", "atom": "O", "proton_affinity_kj_per_mol": 748}

NC#CCCCO

{"ion_formed": "[NH3+]C#CCCCO", "atom": "N", "proton_affinity_kj_per_mol": 853}

NC#CCCl

{"ion_formed": "[NH3+]C#CCCl", "atom": "N", "proton_affinity_kj_per_mol": 793}

NCC#CC1CO1

{"ion_formed": "[NH3+]CC#CC1CO1", "atom": "N", "proton_affinity_kj_per_mol": 894}
{"ion_formed": "NCC#CC1C[OH+]1", "atom": "O", "proton_affinity_kj_per_mol": 801}

NCC#CCCl

{"ion_formed": "[NH3+]CC#CCCl", "atom": "N", "proton_affinity_kj_per_mol": 890}